Computed tautomeric equilibria (isolated molecules, 298.15 K, from a machine-learned potential, ±2 kJ/mol)

tautomer A: tautomer B, ΔH (A to B) (kJ/mol), ΔG (A to B) (kJ/mol)
OC(O)C=Nc1cccc(Cl)c1: O=C(O)CNc1cccc(Cl)c1, -94, -93
OC(O)=CNc1cccc(Cl)c1: O=C(O)CNc1cccc(Cl)c1, -91, -92
O=[N+]([O-])c1cccc(NC=C(O)O)c1: O=C(O)CNc1cccc([N+](=O)[O-])c1, -92, -93
O=[N+]([O-])c1cccc(N=CC(O)O)c1: O=C(O)CNc1cccc([N+](=O)[O-])c1, -97, -97
OCC=Nc1cccc(Br)c1: O=CCNc1cccc(Br)c1, -20, -20
OC=CNc1cccc(Br)c1: O=CCNc1cccc(Br)c1, -24, -26